**Calculated geometry and vibrations (isolated molecules, Å, at the energy minimum)**

CC(=O)[C@H]1CCc2cnncc2[C@H]1F, C10H11FN2O:

Vibrational wavenumbers, cm⁻¹: 47, 65, 102, 146, 161, 166, 205, 243, 287, 307, 343, 426, 428, 469, 492, 547, 578, 615, 670, 695, 768, 795, 815, 882, 910, 916, 946, 963, 974, 980, 1014, 1036, 1040, 1095, 1140, 1180, 1186, 1211, 1226, 1243, 1264, 1286, 1315, 1318, 1330, 1364, 1382, 1392, 1402, 1421, 1478, 1480, 1484, 1489, 1501, 1623, 1626, 1780, 2996, 3024, 3045, 3064, 3072, 3088, 3118, 3129, 3165, 3172, 3175
Zero-point energy: 5.412 eV
Entropy at 298.15 K (vibrations below 60 cm^-1 counted as 60): 454.5 J/(mol K)
Rotational constants (GHz): 1.608, 0.455, 0.382

25
CC(=O)[C@H]1CCc2cnncc2[C@H]1F
C -2.7834 -1.8981 -0.4738
C -2.3549 -0.8277 0.4957
O -2.9611 -0.6141 1.5191
C -1.1252 -0.0004 0.1307
C -0.6746 0.9033 1.2693
C 0.4139 1.8518 0.7866
C 1.4959 1.1236 0.0426
C 2.7607 1.6870 -0.1700
N 3.7472 1.1014 -0.8332
N 3.5557 -0.1182 -1.3499
C 2.3808 -0.7056 -1.1777
C 1.3055 -0.1348 -0.4898
C 0.0167 -0.8887 -0.3352
F 0.2113 -1.8956 0.6185
H -2.1101 -2.7506 -0.3782
H -2.7314 -1.5454 -1.5037
H -3.7937 -2.2147 -0.2359
H -1.4148 0.6133 -0.7333
H -1.5263 1.4555 1.6582
H -0.3020 0.2801 2.0836
H 0.8528 2.3997 1.6205
H -0.0203 2.6012 0.1176
H 2.9949 2.6697 0.2206
H 2.2920 -1.6923 -1.6157
H -0.2294 -1.4005 -1.2666

CC(=O)[C@H]1CN[C@H](B(O)O)[C@H](C)C[C@@H]1CN, C10H21BN2O3:

Vibrational wavenumbers, cm⁻¹: 28, 38, 46, 74, 85, 135, 141, 163, 176, 189, 213, 234, 249, 275, 283, 300, 315, 331, 373, 394, 406, 448, 479, 511, 522, 584, 595, 608, 625, 674, 738, 778, 810, 848, 854, 884, 893, 925, 940, 951, 967, 984, 1017, 1029, 1040, 1054, 1069, 1085, 1097, 1115, 1132, 1144, 1174, 1185, 1188, 1206, 1229, 1262, 1270, 1304, 1318, 1323, 1338, 1345, 1363, 1378, 1388, 1392, 1405, 1410, 1422, 1423, 1428, 1459, 1472, 1481, 1483, 1492, 1503, 1504, 1508, 1522, 1661, 1766, 2966, 2984, 3005, 3011, 3022, 3031, 3035, 3037, 3057, 3058, 3071, 3076, 3105, 3111, 3117, 3160, 3506, 3532, 3588, 3696, 3850
Zero-point energy: 8.832 eV
Entropy at 298.15 K (vibrations below 60 cm^-1 counted as 60): 555.0 J/(mol K)
Rotational constants (GHz): 0.854, 0.315, 0.296

37
CC(=O)[C@H]1CN[C@H](B(O)O)[C@H](C)C[C@@H]1CN
C -2.0242 -2.7105 -2.1911
C -1.6972 -2.2635 -0.7920
O -2.1387 -2.8320 0.1847
C -0.8084 -1.0365 -0.6644
C -1.7331 0.1657 -0.4248
N -1.0276 1.4290 -0.6280
C -0.4601 2.0944 0.5654
B 0.5691 3.1787 0.0146
O 0.9071 4.2654 0.7615
O 1.0963 3.0185 -1.2287
C 0.1967 1.0712 1.5139
C 1.0225 1.7735 2.5879
C 1.0322 0.0134 0.7798
C 0.2499 -1.2511 0.4165
C 1.2008 -2.3810 0.0199
N 1.9101 -2.0783 -1.2256
H -2.4082 -1.8714 -2.7730
H -1.1028 -3.0345 -2.6778
H -2.7470 -3.5202 -2.1745
H -0.3086 -0.8667 -1.6191
H -2.5429 0.1238 -1.1569
H -2.1993 0.0883 0.5630
H -1.6538 2.0800 -1.0816
H -1.2418 2.5959 1.1527
H 1.5285 4.8316 0.2981
H 0.6805 2.2319 -1.6112
H -0.6092 0.5414 2.0300
H 1.9337 2.2013 2.1691
H 1.3091 1.0612 3.3612
H 0.4656 2.5850 3.0553
H 1.4964 0.4522 -0.1085
H 1.8499 -0.2918 1.4402
H -0.2714 -1.5856 1.3187
H 1.8749 -2.5714 0.8634
H 0.6276 -3.2957 -0.1390
H 2.5759 -1.3310 -1.0773
H 2.4474 -2.8815 -1.5224

CC(=O)[C@H]1CN[C@@H](B(O)O)[C@@H](C)C[C@H]1CN, C10H21BN2O3:

Vibrational wavenumbers, cm⁻¹: 38, 62, 68, 75, 108, 125, 134, 171, 176, 204, 220, 240, 253, 268, 284, 301, 333, 343, 390, 401, 428, 443, 472, 508, 546, 576, 589, 637, 663, 688, 779, 794, 829, 851, 858, 880, 900, 905, 948, 966, 978, 992, 1003, 1014, 1027, 1048, 1077, 1090, 1099, 1114, 1120, 1137, 1154, 1174, 1196, 1217, 1234, 1250, 1268, 1274, 1318, 1319, 1347, 1354, 1366, 1375, 1380, 1398, 1408, 1413, 1415, 1423, 1430, 1451, 1466, 1488, 1490, 1497, 1500, 1502, 1517, 1520, 1660, 1748, 2982, 3001, 3010, 3013, 3018, 3024, 3028, 3031, 3037, 3058, 3071, 3093, 3097, 3117, 3121, 3165, 3493, 3503, 3588, 3647, 3854
Zero-point energy: 8.843 eV
Entropy at 298.15 K (vibrations below 60 cm^-1 counted as 60): 548.8 J/(mol K)
Rotational constants (GHz): 0.936, 0.335, 0.295

37
CC(=O)[C@H]1CN[C@@H](B(O)O)[C@@H](C)C[C@H]1CN
C 1.7966 1.3922 2.9639
C 0.8498 0.7464 1.9904
O -0.2511 0.3607 2.3391
C 1.3932 0.4439 0.6016
C 1.4797 -1.0911 0.4769
N 0.2287 -1.8025 0.2682
C -0.3397 -1.6283 -1.0856
B -0.9033 -3.0303 -1.5772
O -1.5474 -3.1309 -2.7756
O -0.6961 -4.1265 -0.8071
C -1.3374 -0.4700 -1.2395
C -2.7114 -0.8234 -0.6750
C -0.8699 0.8487 -0.5985
C 0.6394 1.1184 -0.5666
C 0.9044 2.6218 -0.5634
N 0.3869 3.2360 0.6583
H 2.1810 2.3191 2.5451
H 2.6415 0.7198 3.1306
H 1.2911 1.5803 3.9062
H 2.4222 0.8163 0.5704
H 2.1396 -1.3357 -0.3578
H 1.9548 -1.4863 1.3786
H -0.4375 -1.5016 0.9725
H 0.5104 -1.4169 -1.7451
H -1.7984 -4.0378 -2.9636
H -0.2057 -3.8112 -0.0303
H -1.4461 -0.3165 -2.3170
H -2.6403 -1.0660 0.3878
H -3.1539 -1.6711 -1.1966
H -3.3944 0.0221 -0.7668
H -1.3524 1.6639 -1.1471
H -1.2554 0.8924 0.4196
H 1.0850 0.7342 -1.4914
H 0.4775 3.0487 -1.4789
H 1.9811 2.8015 -0.5929
H -0.6214 3.1554 0.6922
H 0.5989 4.2243 0.6747

CC(=O)[C@H]1CN[C@H](CCc2conn2)[C@H]2CCC[C@H]21, C14H21N3O2:

Vibrational wavenumbers, cm⁻¹: 18, 29, 37, 56, 72, 86, 104, 119, 152, 156, 201, 231, 239, 264, 315, 333, 354, 375, 432, 443, 513, 520, 551, 602, 629, 645, 645, 663, 697, 712, 731, 765, 798, 808, 836, 848, 874, 908, 915, 930, 949, 964, 973, 977, 989, 1005, 1020, 1026, 1041, 1058, 1079, 1083, 1098, 1129, 1135, 1146, 1164, 1184, 1194, 1209, 1221, 1235, 1247, 1258, 1266, 1274, 1299, 1305, 1325, 1326, 1334, 1335, 1346, 1361, 1373, 1375, 1385, 1390, 1401, 1402, 1417, 1437, 1472, 1480, 1485, 1486, 1490, 1493, 1497, 1505, 1523, 1639, 1763, 3016, 3025, 3030, 3034, 3039, 3040, 3047, 3053, 3056, 3057, 3069, 3079, 3088, 3097, 3103, 3112, 3114, 3118, 3159, 3288, 3538
Zero-point energy: 9.382 eV
Entropy at 298.15 K (vibrations below 60 cm^-1 counted as 60): 568.2 J/(mol K)
Rotational constants (GHz): 0.699, 0.218, 0.207

40
CC(=O)[C@H]1CN[C@H](CCc2conn2)[C@H]2CCC[C@H]21
C -2.2012 3.7023 1.1503
C -1.9328 2.2299 1.3285
O -2.8339 1.4170 1.3485
C -0.4829 1.8166 1.4706
C -0.3497 0.4465 2.1435
N -0.5053 -0.6656 1.2211
C 0.5477 -0.6983 0.1972
C 1.6265 -1.7036 0.5898
C 1.0991 -3.1322 0.7025
C 0.5703 -3.6401 -0.5922
C -0.6588 -4.0697 -0.9593
O -0.6491 -4.3979 -2.2532
N 0.6773 -4.1445 -2.7064
N 1.3454 -3.7127 -1.7360
C 1.1965 0.6709 -0.0977
C 1.5715 0.7805 -1.5770
C 0.2631 1.2125 -2.2841
C -0.7065 1.6372 -1.1611
C 0.1940 1.8165 0.0721
H -1.4466 4.1648 0.5149
H -2.1421 4.1825 2.1288
H -3.1944 3.8560 0.7393
H 0.0143 2.5716 2.0868
H 0.6352 0.3691 2.6087
H -1.0914 0.3491 2.9347
H -1.4178 -0.5851 0.7927
H 0.0773 -1.0526 -0.7249
H 2.4376 -1.6684 -0.1412
H 2.0470 -1.4059 1.5537
H 0.2983 -3.1574 1.4399
H 1.8963 -3.7915 1.0484
H -1.5852 -4.1832 -0.4270
H 2.0643 0.8069 0.5530
H 2.3416 1.5414 -1.7084
H 1.9688 -0.1547 -1.9723
H 0.4536 2.0357 -2.9704
H -0.1586 0.4011 -2.8745
H -1.2615 2.5411 -1.4108
H -1.4448 0.8567 -0.9752
H 0.7370 2.7573 -0.0536

CC(=O)[C@H]1CN[C@H](CCc2conn2)[C@@H]2CCC[C@H]21, C14H21N3O2:

Vibrational wavenumbers, cm⁻¹: 28, 32, 51, 53, 80, 84, 112, 124, 144, 163, 182, 220, 248, 288, 325, 334, 351, 372, 434, 447, 460, 528, 568, 609, 631, 642, 646, 662, 682, 711, 726, 768, 779, 818, 833, 849, 859, 907, 916, 937, 960, 966, 977, 979, 992, 1007, 1019, 1033, 1047, 1060, 1072, 1103, 1114, 1126, 1131, 1149, 1181, 1196, 1200, 1201, 1209, 1243, 1256, 1258, 1278, 1293, 1295, 1305, 1326, 1332, 1333, 1349, 1359, 1362, 1371, 1379, 1389, 1396, 1402, 1419, 1429, 1435, 1472, 1477, 1483, 1484, 1494, 1501, 1502, 1521, 1526, 1638, 1754, 2994, 3012, 3023, 3034, 3038, 3039, 3040, 3044, 3054, 3066, 3068, 3083, 3088, 3089, 3100, 3111, 3119, 3122, 3161, 3297, 3515
Zero-point energy: 9.391 eV
Entropy at 298.15 K (vibrations below 60 cm^-1 counted as 60): 567.5 J/(mol K)
Rotational constants (GHz): 0.727, 0.212, 0.186

40
CC(=O)[C@H]1CN[C@H](CCc2conn2)[C@@H]2CCC[C@H]21
C 1.8640 0.7793 3.8000
C 1.4316 0.9638 2.3693
O 2.1398 1.5384 1.5650
C 0.0684 0.4177 1.9919
C -0.6982 1.3873 1.0685
N -0.1940 1.4852 -0.2955
C -0.1139 0.1882 -0.9880
C -1.5064 -0.3163 -1.3683
C -2.3798 0.7623 -2.0131
C -1.7600 1.3441 -3.2334
C -1.0359 2.4708 -3.4271
O -0.6618 2.5419 -4.7060
N -1.1900 1.3764 -5.3320
N -1.8078 0.7143 -4.4625
C 0.6956 -0.8048 -0.1522
C 0.7932 -2.2649 -0.5919
C 1.2511 -3.0188 0.6826
C 1.0814 -2.0201 1.8522
C 0.1727 -0.9351 1.2772
H 1.2310 1.3956 4.4412
H 2.9014 1.0762 3.9199
H 1.7224 -0.2552 4.1117
H -0.5026 0.2872 2.9161
H -1.7410 1.0606 1.0326
H -0.6944 2.3895 1.4980
H 0.7442 1.8636 -0.2387
H 0.4241 0.3822 -1.9192
H -1.3948 -1.1472 -2.0663
H -2.0330 -0.7103 -0.4964
H -3.3435 0.3313 -2.2847
H -2.5576 1.5641 -1.2995
H -0.7226 3.2577 -2.7668
H 1.7121 -0.3998 -0.0834
H 1.4734 -2.4071 -1.4303
H -0.1874 -2.6270 -0.9025
H 0.6475 -3.9108 0.8409
H 2.2859 -3.3455 0.6008
H 2.0512 -1.5883 2.1092
H 0.6788 -2.4865 2.7514
H -0.8453 -1.3403 1.2289

CC(=O)[C@H]1CN[C@@H](CCc2conn2)[C@H]2CCC[C@H]21, C14H21N3O2:

Vibrational wavenumbers, cm⁻¹: 26, 38, 45, 70, 81, 114, 125, 151, 170, 185, 215, 240, 252, 290, 317, 323, 350, 361, 416, 466, 495, 523, 579, 613, 623, 630, 655, 667, 675, 705, 729, 789, 799, 833, 840, 844, 866, 874, 906, 945, 952, 964, 970, 977, 986, 1000, 1018, 1038, 1043, 1051, 1069, 1092, 1114, 1128, 1141, 1160, 1161, 1189, 1197, 1205, 1223, 1239, 1246, 1257, 1271, 1283, 1296, 1304, 1329, 1330, 1340, 1345, 1358, 1361, 1372, 1378, 1381, 1388, 1398, 1416, 1424, 1434, 1470, 1481, 1487, 1488, 1494, 1498, 1505, 1510, 1525, 1634, 1751, 3003, 3015, 3026, 3029, 3034, 3040, 3044, 3054, 3054, 3058, 3062, 3083, 3086, 3090, 3098, 3106, 3112, 3121, 3164, 3289, 3508
Zero-point energy: 9.396 eV
Entropy at 298.15 K (vibrations below 60 cm^-1 counted as 60): 556.1 J/(mol K)
Rotational constants (GHz): 0.854, 0.207, 0.200

40
CC(=O)[C@H]1CN[C@@H](CCc2conn2)[C@H]2CCC[C@H]21
C 2.2500 1.3690 -3.4130
C 1.7253 0.3376 -2.4461
O 2.4762 -0.4838 -1.9562
C 0.2229 0.3175 -2.2016
C -0.2682 -1.1341 -2.0731
N 0.0847 -1.7751 -0.8183
C -0.4640 -1.0579 0.3264
C -0.0796 -1.8063 1.5950
C -0.6869 -1.2370 2.8808
C -2.1765 -1.2221 2.8764
C -3.0917 -2.1163 3.3182
O -4.3195 -1.6607 3.0626
N -4.1422 -0.4034 2.4231
N -2.9100 -0.1828 2.3316
C -0.0839 0.4252 0.3609
C 1.3641 0.7642 0.7530
C 1.6690 2.1191 0.0690
C 0.4058 2.4712 -0.7409
C -0.2907 1.1327 -0.9874
H 3.3355 1.3521 -3.4200
H 1.8852 2.3639 -3.1654
H 1.8756 1.1315 -4.4106
H -0.2309 0.7690 -3.0900
H 0.1255 -1.7353 -2.8928
H -1.3584 -1.1380 -2.1575
H 1.0966 -1.8015 -0.7558
H -1.5537 -1.1034 0.2151
H 1.0090 -1.8041 1.6957
H -0.3866 -2.8467 1.4752
H -0.3454 -1.8320 3.7279
H -0.3368 -0.2181 3.0480
H -3.0148 -3.0675 3.8115
H -0.7562 0.9255 1.0645
H 2.0519 -0.0007 0.3926
H 1.4812 0.8218 1.8351
H 1.8990 2.8990 0.7927
H 2.5399 2.0286 -0.5802
H -0.2578 3.0881 -0.1329
H 0.6160 3.0348 -1.6492
H -1.3595 1.2760 -1.1642